## Torsional profiles of COC1=C[C@@H]([N+](=O)[O-])C1 (calculated, isolated molecules, the rest relaxed at each angle, atoms numbered as in the SMILES, hydrogens last, from a machine-learned potential, ±0.1 kcal/mol)

C4-C5-N6-O7 angle (degrees)  relative energy (kcal/mol)
0                            0.4
60                           0.0
120                          0.6
180                          0.4
240                          0.0
300                          0.7